Conformers of Cc1cccc(CCCO)c1 (computed, isolated molecules, atoms numbered as in the SMILES, hydrogens last, machine-learned potential, ±0.1 kcal/mol)

{"conformer": "1", "shape": "C5-C6-C7-C8 -76°; C6-C7-C8-C9 -62°; C7-C8-C9-O10 -60°; C8-C9-O10-H24 -179°", "energy_above_the_lowest_kcal_per_mol": 0.00}
{"conformer": "2", "shape": "C5-C6-C7-C8 -100°; C6-C7-C8-C9 61°; C7-C8-C9-O10 61°; C8-C9-O10-H24 -179°", "energy_above_the_lowest_kcal_per_mol": 0.01}
{"conformer": "3", "shape": "C5-C6-C7-C8 -96°; C6-C7-C8-C9 62°; C7-C8-C9-O10 58°; C8-C9-O10-H24 66°", "energy_above_the_lowest_kcal_per_mol": 0.28}
{"conformer": "4", "shape": "C5-C6-C7-C8 92°; C6-C7-C8-C9 -179°; C7-C8-C9-O10 -64°; C8-C9-O10-H24 178°", "energy_above_the_lowest_kcal_per_mol": 0.65}
{"conformer": "5", "shape": "C5-C6-C7-C8 -86°; C6-C7-C8-C9 -180°; C7-C8-C9-O10 -63°; C8-C9-O10-H24 179°", "energy_above_the_lowest_kcal_per_mol": 0.68}